# Geometry, computed (gas phase, Å, at the energy minimum)

23
C7H13NO2
H -1.3131 2.1382 3.1647
C 0.2282 -0.8539 2.2161
H 0.8810 2.0906 -1.4279
C -0.2127 -1.0880 -3.2912
H 1.2052 -0.4660 2.5026
H 1.4242 1.1183 -2.8062
H -1.0522 -0.4418 -3.5433
H 0.6702 -0.7765 -3.8469
H -0.2739 1.5604 -2.6612
C 0.6141 1.2803 -2.0961
C -0.4445 1.5116 2.9876
C 0.3674 0.0611 -1.2661
H -0.7737 -1.5384 0.4457
C 0.2046 -1.1396 0.7211
O -2.0345 -0.1814 2.4579
H 0.1614 1.4449 3.8924
H 0.1847 1.9356 2.2044
N 0.4827 0.0941 -0.0051
H -0.4589 -2.1109 -3.5547
H 0.0332 -1.7751 2.7660
O 0.0271 -1.0998 -1.8903
H 0.9483 -1.8996 0.4709
C -0.8686 0.1359 2.5596

Structure: CO/C(C)=N\CCC(C)=O